**Isomers (computed, isolated molecules, 298.15 K, ±1 kJ/mol)**

C12H21BrN2O

| isomer | enthalpy above the lowest of these (kJ/mol) |
| --- | --- |
| CCC(C)(C)[C@]1(C#N)CN(CO)CC[C@@H]1Br | 0 |
| CCC(C)(C)[C@]1(C#N)CN(CO)CC[C@H]1Br | 1 |

C12H11FO

| isomer | enthalpy above the lowest of these (kJ/mol) |
| --- | --- |
| C#CC/C=C(\O)Cc1ccc(F)cc1 | 0 |
| C#CC/C=C(/O)Cc1ccc(F)cc1 | 11 |